**Computed electron affinities of radicals (gas phase, 298.15 K, ±2 kJ/mol)**

radical: anion; electron affinity (kJ/mol)
CCNC[S]: CCNC[S-]; 205
CC#CCC([O])[Si](C)(C)C: CC#CCC([O-])[Si](C)(C)C; 173
CN(C)c1cc([S])n[nH]1: CN(C)c1cc([S-])n[nH]1; 201
CN(C)C1=CC(S)=N[N]1: CN(C)c1cc(S)n[n-]1; 215